## Deprotonation enthalpies (computed, gas phase, 298.15 K, machine-learned potential, ±0.6 kcal/mol)

### c1cc(NCC2CCC2)cnn1

ion formed             atom  deprotonation enthalpy (kcal/mol)
c1cc([N-]CC2CCC2)cnn1  N     347.4

### c1cc(NCC2CCCC2)ncn1

ion formed              atom  deprotonation enthalpy (kcal/mol)
c1cc([N-]CC2CCCC2)ncn1  N     349.6